## Conformers, computed (isolated molecules, atoms numbered as in the SMILES, hydrogens last, from a machine-learned potential, ±0.1 kcal/mol)

### O=C(N[C@@]1(/N=C\c2ccccc2)CCCOC1)n1cnnn1

| conformer | shape | energy above the lowest (kcal/mol) |
| --- | --- | --- |
| 1 | O1-C2-N3-C4 5°; C2-N3-C4-N5 61°; N3-C4-N5-C6 20°; N5-C6-C7-C8 67°; O1-C2-N18-C19 -3°; N3 on C4 axial; N5 on C4 equatorial | 0.00 |
| 2 | O1-C2-N3-C4 7°; C2-N3-C4-N5 58°; N3-C4-N5-C6 19°; N5-C6-C7-C8 -121°; O1-C2-N18-C19 -4° | 5.36 |
| 3 | O1-C2-N3-C4 8°; C2-N3-C4-N5 66°; N3-C4-N5-C6 16°; N5-C6-C7-C8 70°; O1-C2-N18-C19 -4° | 5.60 |
| 4 | O1-C2-N3-C4 -8°; C2-N3-C4-N5 -60°; N3-C4-N5-C6 -24°; N5-C6-C7-C8 118°; O1-C2-N18-C19 5° | 5.77 |
| 5 | O1-C2-N3-C4 6°; C2-N3-C4-N5 61°; N3-C4-N5-C6 23°; N5-C6-C7-C8 69°; O1-C2-N18-C19 160°; N3 on C4 axial; N5 on C4 equatorial | 7.93 |

### O=C(NC1(/N=C/c2ccsn2)CCNCC1)[C@@H]1C[C@H]2CCN[C@@H]2C1

| conformer | shape | energy above the lowest (kcal/mol) |
| --- | --- | --- |
| 1 | O1-C2-N3-C4 1°; C2-N3-C4-N5 -67°; N3-C4-N5-C6 -6°; N5-C6-C7-C8 -4°; O1-C2-C17-C18 68°; N3 on C4 equatorial; N5 on C4 axial | 0.00 |
| 2 | O1-C2-N3-C4 1°; C2-N3-C4-N5 -70°; N3-C4-N5-C6 -3°; N5-C6-C7-C8 -3°; O1-C2-C17-C18 78°; N3 on C4 axial; N5 on C4 equatorial | 0.14 |
| 3 | O1-C2-N3-C4 -17°; C2-N3-C4-N5 -62°; N3-C4-N5-C6 107°; N5-C6-C7-C8 3°; O1-C2-C17-C18 80°; N3 on C4 axial; N5 on C4 equatorial | 1.29 |
| 4 | O1-C2-N3-C4 -7°; C2-N3-C4-N5 178°; N3-C4-N5-C6 -34°; N5-C6-C7-C8 2°; O1-C2-C17-C18 20°; N3 on C4 equatorial; N5 on C4 axial | 2.75 |
| 5 | O1-C2-N3-C4 -5°; C2-N3-C4-N5 -173°; N3-C4-N5-C6 -118°; N5-C6-C7-C8 2°; O1-C2-C17-C18 65°; N3 on C4 equatorial; N5 on C4 axial | 2.87 |

### O=C(NC1(/N=C/c2ccsn2)CCNCC1)[C@@H]1C[C@H]2CCN[C@H]2C1

| conformer | shape | energy above the lowest (kcal/mol) |
| --- | --- | --- |
| 1 | O1-C2-N3-C4 -8°; C2-N3-C4-N5 -66°; N3-C4-N5-C6 108°; N5-C6-C7-C8 3°; O1-C2-C17-C18 41°; N3 on C4 axial; N5 on C4 equatorial | 0.00 |
| 2 | O1-C2-N3-C4 8°; C2-N3-C4-N5 -71°; N3-C4-N5-C6 -4°; N5-C6-C7-C8 -3°; O1-C2-C17-C18 14°; N3 on C4 equatorial; N5 on C4 axial | 1.22 |
| 3 | O1-C2-N3-C4 -7°; C2-N3-C4-N5 71°; N3-C4-N5-C6 4°; N5-C6-C7-C8 5°; O1-C2-C17-C18 162°; N3 on C4 equatorial; N5 on C4 axial | 2.19 |
| 4 | O1-C2-N3-C4 8°; C2-N3-C4-N5 66°; N3-C4-N5-C6 -99°; N5-C6-C7-C8 -4°; O1-C2-C17-C18 94°; N3 on C4 equatorial; N5 on C4 axial | 2.69 |
| 5 | O1-C2-N3-C4 4°; C2-N3-C4-N5 -68°; N3-C4-N5-C6 -1°; N5-C6-C7-C8 -170°; O1-C2-C17-C18 115°; N3 on C4 equatorial; N5 on C4 axial | 4.70 |

### O=C(NC1(/N=C\c2ccsn2)CCNCC1)[C@@H]1C[C@@H]2CCN[C@H]2C1

| conformer | shape | energy above the lowest (kcal/mol) |
| --- | --- | --- |
| 1 | O1-C2-N3-C4 10°; C2-N3-C4-N5 55°; N3-C4-N5-C6 27°; N5-C6-C7-C8 -141°; O1-C2-C17-C18 147°; N3 on C4 equatorial; N5 on C4 axial | 0.00 |
| 2 | O1-C2-N3-C4 -2°; C2-N3-C4-N5 -62°; N3-C4-N5-C6 -40°; N5-C6-C7-C8 158°; O1-C2-C17-C18 -131°; N3 on C4 equatorial; N5 on C4 axial | 0.67 |
| 3 | O1-C2-N3-C4 -12°; C2-N3-C4-N5 177°; N3-C4-N5-C6 66°; N5-C6-C7-C8 129°; O1-C2-C17-C18 81°; N3 on C4 equatorial; N5 on C4 axial; hydrogen bond N3-H···N11 2.10 Å | 2.22 |
| 4 | O1-C2-N3-C4 17°; C2-N3-C4-N5 178°; N3-C4-N5-C6 33°; N5-C6-C7-C8 56°; O1-C2-C17-C18 138°; N3 on C4 equatorial; N5 on C4 axial | 2.86 |
| 5 | O1-C2-N3-C4 -8°; C2-N3-C4-N5 -176°; N3-C4-N5-C6 -43°; N5-C6-C7-C8 152°; O1-C2-C17-C18 -84°; N3 on C4 equatorial; N5 on C4 axial | 3.50 |

### O=C(NC1(NC(=O)c2ccncc2)CCCCN1)c1ccncc1

| conformer | shape | energy above the lowest (kcal/mol) |
| --- | --- | --- |
| 1 | O1-C2-N3-C4 -1°; C2-N3-C4-N5 52°; N3-C4-N5-C6 66°; C4-N5-C6-O7 12°; N5-C6-C8-C9 162°; N3 on C4 equatorial; N5 on C4 axial; hydrogen bond N18-H···O7 2.09 Å | 0.00 |
| 2 | O1-C2-N3-C4 10°; C2-N3-C4-N5 53°; N3-C4-N5-C6 59°; C4-N5-C6-O7 9°; N5-C6-C8-C9 -24°; N3 on C4 axial; N5 on C4 equatorial; hydrogen bond N18-H···O7 2.14 Å | 1.73 |
| 3 | O1-C2-N3-C4 19°; C2-N3-C4-N5 51°; N3-C4-N5-C6 56°; C4-N5-C6-O7 9°; N5-C6-C8-C9 157°; N3 on C4 axial; N5 on C4 equatorial; hydrogen bond N18-H···O7 2.19 Å | 1.82 |
| 4 | O1-C2-N3-C4 7°; C2-N3-C4-N5 -60°; N3-C4-N5-C6 -169°; C4-N5-C6-O7 14°; N5-C6-C8-C9 162°; N3 on C4 axial; N5 on C4 equatorial; hydrogen bond N5-H···O1 2.11 Å | 4.61 |
| 5 | O1-C2-N3-C4 13°; C2-N3-C4-N5 69°; N3-C4-N5-C6 50°; C4-N5-C6-O7 2°; N5-C6-C8-C9 -15°; hydrogen bond N3-H···O7 2.28 Å; hydrogen bond N18-H···O1 2.01 Å | 5.01 |

### O=C(N[C@@]1(O)CCO[C@@H](Br)C1)N[C@@]12CCCC[C@@H]1NCCC2

| conformer | shape | energy above the lowest (kcal/mol) |
| --- | --- | --- |
| 1 | O1-C2-N3-C4 -1°; C2-N3-C4-O5 -48°; N3-C4-O5-H24 51°; O1-C2-N12-C13 -159°; C2-N12-C13-C14 46°; N3 on C4 axial; O5 on C4 equatorial; Br10 on C9 axial; N12 on C13 axial; C22 on C13 equatorial; N19 on C18 axial; N12 on C13 equatorial; C14 on C13 axial; C17 on C18 equatorial; hydrogen bond O5-H···O1 1.89 Å | 0.00 |
| 2 | O1-C2-N3-C4 7°; C2-N3-C4-O5 48°; N3-C4-O5-H24 -56°; O1-C2-N12-C13 6°; C2-N12-C13-C14 180°; N3 on C4 equatorial; O5 on C4 axial; Br10 on C9 equatorial; N12 on C13 axial; C22 on C13 equatorial; N19 on C18 axial; N12 on C13 equatorial; C14 on C13 axial; C17 on C18 equatorial; hydrogen bond O5-H···O1 1.97 Å | 1.73 |
| 3 | O1-C2-N3-C4 -9°; C2-N3-C4-O5 -55°; N3-C4-O5-H24 62°; O1-C2-N12-C13 -10°; C2-N12-C13-C14 65°; hydrogen bond O5-H···O1 2.10 Å | 2.42 |
| 4 | O1-C2-N3-C4 -8°; C2-N3-C4-O5 -49°; N3-C4-O5-H24 55°; O1-C2-N12-C13 -175°; C2-N12-C13-C14 52°; N3 on C4 equatorial; O5 on C4 axial; Br10 on C9 equatorial; N12 on C13 axial; C22 on C13 equatorial; N19 on C18 axial; N12 on C13 equatorial; C14 on C13 axial; C17 on C18 equatorial; hydrogen bond O5-H···O1 1.96 Å | 3.54 |
| 5 | O1-C2-N3-C4 18°; C2-N3-C4-O5 -60°; N3-C4-O5-H24 52°; O1-C2-N12-C13 8°; C2-N12-C13-C14 179°; hydrogen bond O5-H···O1 1.91 Å | 3.94 |